# Isomers (calculated, isolated molecules, 298.15 K)

## C13H15N (±1 kJ/mol)

{"isomer": "N#C[C@@H]1CCCC[C@H]1c1ccccc1", "relative_enthalpy_kj_per_mol": 0}
{"isomer": "N#C[C@@H]1CCCC[C@@H]1c1ccccc1", "relative_enthalpy_kj_per_mol": 19}

## C6H8N2O4S (±2 kJ/mol)

{"isomer": "C[S@@](=O)[C@H]1C(=O)NC(=O)[C@@H]1C(N)=O", "relative_enthalpy_kj_per_mol": 0}
{"isomer": "CS(=O)(=O)NC(=O)Nc1ccco1", "relative_enthalpy_kj_per_mol": 114}
{"isomer": "CC(=O)Oc1c[nH]c(S(C)(=O)=O)n1", "relative_enthalpy_kj_per_mol": 121}
{"isomer": "CS(=O)(=O)c1oc(N)cc1C(N)=O", "relative_enthalpy_kj_per_mol": 130}
{"isomer": "CC(=O)Nc1coc(S(C)(=O)=O)n1", "relative_enthalpy_kj_per_mol": 158}
{"isomer": "CC(=O)Oc1cc(S(C)(=O)=O)n[nH]1", "relative_enthalpy_kj_per_mol": 177}
{"isomer": "COC(=O)c1cc(S(C)(=O)=O)[nH]n1", "relative_enthalpy_kj_per_mol": 179}
{"isomer": "CC(=O)Nc1cc(S(C)(=O)=O)no1", "relative_enthalpy_kj_per_mol": 244}

## C6H9NO4 (±0.9 kJ/mol)

{"isomer": "NC(=O)[C@@H](O)C(=O)C[C@@H]1CO1", "relative_enthalpy_kj_per_mol": 0}
{"isomer": "NC(=O)[C@@H](O)C(=O)C[C@H]1CO1", "relative_enthalpy_kj_per_mol": 1}

## C12H12N2 (±3 kJ/mol)

{"isomer": "CC(C)c1cc2cccc(C#N)c2[nH]1", "relative_enthalpy_kj_per_mol": 0}
{"isomer": "NCc1cccnc1-c1ccccc1", "relative_enthalpy_kj_per_mol": 42}
{"isomer": "C=CCc1ccc(-c2ccncc2)[nH]1", "relative_enthalpy_kj_per_mol": 98}
{"isomer": "c1cc(-c2ccc(C3CC3)[nH]2)ccn1", "relative_enthalpy_kj_per_mol": 125}
{"isomer": "C#Cc1cccc2cc(N(C)C)[nH]c12", "relative_enthalpy_kj_per_mol": 201}